## Calculated geometry (isolated molecules, Å, at the energy minimum)

### CC(=O)N(C)c1nc2onnc2c(F)c1Br, C8H6BrFN4O2

22
C8H6BrFN4O2
H 1.5446 -2.6643 -2.0233
N -0.7203 -0.7080 0.6399
C 0.0763 0.2401 0.1465
O 3.0656 -1.5510 -0.3670
C 0.9482 -2.0680 -1.3407
H 1.8901 1.5481 1.2863
C 1.9016 -1.2454 -0.5165
N -3.9111 0.7719 0.6705
H 3.2038 1.0680 0.1931
H 0.3775 -2.7266 -0.6904
H 0.2460 -1.4520 -1.8986
N -4.1725 -0.3643 1.1192
C -2.5624 0.8516 0.3953
Br 0.7356 2.7608 -1.0976
O -2.9572 -1.1649 1.1804
C -1.7305 1.8356 -0.1239
H 2.8219 0.0668 1.5989
F -2.2060 3.0039 -0.4952
C -0.3919 1.5190 -0.2664
C -1.9930 -0.3666 0.7227
N 1.4344 -0.0612 0.0398
C 2.3994 0.7066 0.8271

Rotational constants (GHz): 0.528, 0.373, 0.236

### CC(=O)N(C)c1nncc(NC[C@@H]2CCCCC[C@@H]3N[C@@H]23)c1Cl, C16H24ClN5O

47
C16H24ClN5O
H 0.4965 -1.1339 2.1670
C -1.4852 -1.9985 0.8647
H 2.1987 3.9825 -1.6436
C 0.8778 2.2223 0.0728
C 0.1391 -2.7841 -0.6549
N 0.1552 1.4625 1.1040
C 2.5270 3.9281 -0.6014
Cl -1.9597 -1.3280 2.3715
H -4.9012 -3.3428 -1.3137
H 2.9091 4.9195 -0.3526
N -0.7854 -3.2475 -1.4778
H 3.7703 -0.5300 -1.1812
H 4.3986 1.5290 -1.9858
H 1.3822 -0.2486 -0.8074
H 1.1576 -2.9580 -0.9709
H 0.5154 4.3413 0.0831
N 0.8478 -1.7173 1.4216
H 2.2182 1.4370 1.6015
N -3.7936 -2.2189 0.1074
C 3.5322 1.6082 -1.3278
C -4.2351 -0.9077 0.1159
H 2.7854 -1.1066 1.7614
H 3.8589 2.6730 0.5468
C 2.1430 -1.3020 0.9019
H 1.5888 3.7542 1.3465
O -3.4584 0.0270 0.0828
H 2.5970 -2.1293 0.3558
H 4.5823 3.4207 -0.8448
C -5.7266 -0.7074 0.1923
H -0.4914 0.8223 0.6511
C -2.4116 -2.4226 -0.0860
H -4.1804 -4.2546 0.0110
C -4.6773 -3.3252 -0.2479
H -5.9133 0.3598 0.2280
C 2.0656 -0.0516 0.0268
H -6.1355 -1.1817 1.0835
H -5.5981 -3.2531 0.3224
C 1.3188 3.6337 0.2951
C 1.5602 1.1350 0.7908
N -2.0734 -3.0476 -1.2080
C 3.6786 2.9141 -0.5035
H 2.6676 1.6825 -1.9913
C -0.1332 -2.1357 0.5672
H 0.5962 1.9899 -0.9497
H -6.2263 -1.1352 -0.6756
C 3.4496 0.2930 -0.5376
H 4.1679 0.3318 0.2887

Rotational constants (GHz): 0.435, 0.139, 0.124

### CC(=O)N(C)c1nocc1S[C@@H]1CCCc2sc(C(C)(C)C)nc21, C17H23N3O2S2

47
C17H23N3O2S2
S 2.4690 0.5797 -1.4555
N 1.4068 -3.1520 -0.6337
S -0.9059 2.4288 1.9194
O 2.3378 -2.8812 0.3632
O -1.5687 -2.1481 -3.3705
C -0.7654 0.4910 4.3168
N 0.4616 -1.9608 -2.4347
H 0.2364 0.8783 4.5013
N 0.0398 0.3769 0.7214
H 0.0981 -1.9137 1.9840
C 2.2029 -1.0351 -0.8600
H -1.0809 -1.7420 -0.2618
H 0.1610 0.6048 -2.0889
H -2.9879 0.0880 2.7588
H -0.1492 4.4628 -2.5411
H 1.1584 -1.0447 3.0913
H -1.2679 4.4549 -0.2542
C 0.9297 2.6311 -2.2041
C -0.3468 3.9104 -0.4632
C 0.7766 1.2814 -1.4933
H 3.5051 -1.2817 0.9306
C 2.7880 -1.6279 0.2075
H -2.5605 -2.3258 -1.0791
H -0.1161 -2.0916 3.7325
H -1.1807 3.0662 -2.2579
H 0.4876 -0.8593 -4.2204
H -1.4709 1.3213 4.3747
C -0.2553 3.5557 -1.9465
C -0.8430 -0.2175 2.9654
C -0.8974 -2.1912 -2.3569
C -0.5038 0.7377 1.8458
C 0.1360 -1.3899 2.9369
H 1.0658 2.4573 -3.2710
C 1.0215 -1.6838 -3.7535
C -0.2996 2.6395 0.3252
H -2.3509 -1.2414 1.7823
H -1.2472 -3.4494 -0.6630
C 0.1757 1.4474 -0.1346
H 2.0688 -1.4222 -3.6364
H -2.5356 -1.4384 3.5306
H 0.4829 4.5652 -0.1846
C -2.2704 -0.7328 2.7424
C 1.3303 -2.0580 -1.3497
H 0.9254 -2.5592 -4.3933
H -1.0149 -0.2114 5.1119
H 1.8383 3.1208 -1.8400
C -1.4848 -2.4406 -0.9943

Rotational constants (GHz): 0.260, 0.194, 0.151

### CC(=O)N([C@@H]1C[C@@H]2O[C@@H]2C1)[C@@H](O)[C@@H]1CC[C@H]2OCC[C@@H]2C1, C16H25NO4

46
C16H25NO4
C 1.7006 -2.0525 0.9217
O 1.3531 0.7877 -3.0246
H -2.1513 0.2470 2.2989
H -0.5076 1.3560 -0.0103
C 2.4876 1.3520 -2.3529
H 3.4003 -1.0723 1.8608
O -4.1581 1.6476 1.4727
H -0.0684 -3.0959 -0.5381
C 0.1829 -1.2241 -0.7684
H -2.9203 1.8048 -0.1727
C -0.9768 -0.7557 0.1160
H -2.0922 -0.0482 -1.5824
H 2.0411 -1.8336 -2.5024
H 3.7930 -2.5571 0.9870
H 1.6513 1.3846 -0.3656
C -3.4823 -0.2398 0.0516
H 3.7673 -1.4961 -2.4046
H 3.5000 -0.8015 -0.2600
H 2.9248 -2.6525 2.5205
C -1.9350 1.0186 1.5518
H -3.9017 2.4670 3.3286
H -1.5354 3.1359 1.5819
H 2.7853 2.3308 -2.7040
N 1.4937 -1.1742 -0.1003
C 2.6275 0.1408 -3.1595
H -1.5144 2.4179 3.1950
H -3.7235 -0.9378 0.8565
C -3.1457 1.1012 0.6465
H -4.3507 -0.1743 -0.6041
O -0.0490 -2.5066 -1.3042
O 0.8145 -2.8167 1.2948
C -0.7065 0.6071 0.7659
H -2.4390 -1.7087 -1.1490
H 3.0353 0.1474 -4.1610
C -2.2563 -0.7202 -0.7324
C 3.0449 -2.0707 1.6131
H 3.4066 1.4535 -0.4281
C 2.5255 1.0054 -0.8899
H 0.2562 -0.5498 -1.6202
C -3.5236 2.6183 2.3188
C 2.7752 -1.0632 -2.2701
C -2.0004 2.3841 2.2219
H 0.1754 0.5541 1.4070
H -3.7986 3.6223 1.9909
H -1.1098 -1.4880 0.9149
C 2.6047 -0.5445 -0.8121

Rotational constants (GHz): 0.477, 0.196, 0.178